Isomers, computed (isolated molecules, 298.15 K, ±0.015 eV)

C7H10Cl2:

isomer: relative enthalpy (eV)
- C#CC[C@H](Cl)CCCCl: 0.498
- C=C[C@H](Cl)C[C@@H](Cl)C=C: 0.000

C11H8F3NO2:

- O=C1NC(=O)[C@H](C(F)(F)F)[C@@H]1c1ccccc1: 0.138
- O=C1NC(=O)[C@H](c2ccccc2)[C@H]1C(F)(F)F: 0.000